A distorted molecule, calculated positions (bohr) and forces (hartree/bohr, ±0.00018). Atoms in the order of the SMILES, hydrogens last

**O=C(O)[C@@H](F)COc1ccccc1**

Energy above the relaxed shape: 0.0183 hartree

{"atoms": ["O", "C", "O", "C", "F", "C", "O", "C", "C", "C", "C", "C", "C", "H", "H", "H", "H", "H", "H", "H", "H", "H"],
 "positions": [[-4.184, -0.708, -5.512], [-1.99, -0.625, -5.843], [-0.809, 1.152, -7.252], [-0.213, -2.558, -4.64], [2.187, -2.16, -5.489], [-0.271, -2.392, -1.809], [0.367, 0.114, -1.153], [0.398, 0.754, 1.283], [-0.174, -1.051, 3.237], [-0.101, -0.22, 5.819], [0.622, 2.242, 6.353], [1.155, 3.904, 4.392], [1.161, 3.126, 1.902], [0.918, 0.921, -7.223], [-0.786, -4.507, -5.365], [-2.201, -2.959, -1.272], [1.135, -3.712, -0.956], [-0.735, -2.961, 2.849], [-0.515, -1.415, 7.255], [0.764, 2.779, 8.354], [1.826, 5.862, 4.891], [1.567, 4.409, 0.348]],
 "forces": [[-0.0329, 0.0014, 0.0014], [0.0433, 0.0064, -0.004], [-0.0588, 0.0031, 0.0017], [-0.0115, -0.0253, -0.0134], [0.0191, 0.0033, -0.0057], [0.0033, -0.0128, 0.0065], [-0.006, -0.0038, -0.0298], [-0.0092, -0.0572, 0.0429], [0.0019, 0.0349, 0.0167], [0.016, 0.0279, -0.0762], [-0.004, -0.0024, 0.0135], [0.0218, 0.0285, 0.0174], [-0.0034, 0.0296, -0.0064], [0.0458, -0.0094, 0.003], [0.0034, 0.0246, 0.015], [0.0054, 0.0062, 0.0059], [-0.0109, 0.0065, -0.0076], [-0.0008, -0.0024, -0.0033], [-0.0124, -0.0379, 0.0392], [-0.0012, 0.0029, -0.0133], [-0.0108, -0.0235, -0.0088], [0.0018, -0.0006, 0.0055]]}